Computed conformers (gas phase, atoms numbered as in the SMILES, hydrogens last, from a machine-learned potential, ±0.004 eV)

O=S(=O)(C/N=N/[C@@H]1C[C@@H]2CCC[C@H]2CS1)c1ncn[nH]1:

| conformer | shape | energy above the lowest (eV) |
| --- | --- | --- |
| 1 | O1-S2-C4-N5 -51°; S2-C4-N5-N6 118°; N5-N6-C7-C8 127°; O1-S2-C16-N17 -165°; N6 on C7 equatorial; C10 on C9 equatorial; C12 on C13 equatorial | 0.000 |
| 2 | O1-S2-C4-N5 -59°; S2-C4-N5-N6 97°; N5-N6-C7-C8 -142°; O1-S2-C16-N17 -165°; N6 on C7 equatorial; C10 on C9 equatorial; C12 on C13 equatorial | 0.026 |
| 3 | O1-S2-C4-N5 177°; S2-C4-N5-N6 103°; N5-N6-C7-C8 -133°; O1-S2-C16-N17 46°; N6 on C7 equatorial; C10 on C9 equatorial; C12 on C13 equatorial | 0.042 |
| 4 | O1-S2-C4-N5 -177°; S2-C4-N5-N6 -121°; N5-N6-C7-C8 -118°; O1-S2-C16-N17 52°; N6 on C7 equatorial; C10 on C9 equatorial; C12 on C13 equatorial | 0.045 |
| 5 | O1-S2-C4-N5 -44°; S2-C4-N5-N6 -100°; N5-N6-C7-C8 -105°; O1-S2-C16-N17 178°; N6 on C7 equatorial; C10 on C9 equatorial; C12 on C13 equatorial | 0.064 |

O=S(=O)(C/N=N/c1ccc2ccncc2c1)c1c[nH]nn1:

| conformer | shape | energy above the lowest (eV) |
| --- | --- | --- |
| 1 | O1-S2-C4-N5 -170°; S2-C4-N5-N6 112°; N5-N6-C7-C8 16°; O1-S2-C17-C18 7° | 0.000 |
| 2 | O1-S2-C4-N5 -52°; S2-C4-N5-N6 114°; N5-N6-C7-C8 166°; O1-S2-C17-C18 -5° | 0.008 |
| 3 | O1-S2-C4-N5 -50°; S2-C4-N5-N6 116°; N5-N6-C7-C8 170°; O1-S2-C17-C18 -3° | 0.009 |
| 4 | O1-S2-C4-N5 -170°; S2-C4-N5-N6 115°; N5-N6-C7-C8 -153°; O1-S2-C17-C18 5° | 0.034 |
| 5 | O1-S2-C4-N5 68°; S2-C4-N5-N6 -121°; N5-N6-C7-C8 -7°; O1-S2-C17-C18 -12° | 0.060 |